Calculated conformers (isolated molecules, atoms numbered as in the SMILES, hydrogens last, ±0.1 kcal/mol)

**CC(=O)NCOC(=O)Cc1ccc(C#N)cc1**

{"conformer": "1", "shape": "C1-C2-N4-C5 168°; C2-N4-C5-O6 -72°; N4-C5-O6-C7 -64°; C5-O6-C7-O8 -11°; O6-C7-C9-C10 -84°", "relative_energy_kcal_per_mol": 0.00}
{"conformer": "2", "shape": "C1-C2-N4-C5 169°; C2-N4-C5-O6 -73°; N4-C5-O6-C7 -65°; C5-O6-C7-O8 -11°; O6-C7-C9-C10 -86°", "relative_energy_kcal_per_mol": 0.02}
{"conformer": "3", "shape": "C1-C2-N4-C5 -174°; C2-N4-C5-O6 90°; N4-C5-O6-C7 70°; C5-O6-C7-O8 -3°; O6-C7-C9-C10 -78°", "relative_energy_kcal_per_mol": 1.44}
{"conformer": "4", "shape": "C1-C2-N4-C5 -176°; C2-N4-C5-O6 89°; N4-C5-O6-C7 69°; C5-O6-C7-O8 -1°; O6-C7-C9-C10 158°", "relative_energy_kcal_per_mol": 1.67}
{"conformer": "5", "shape": "C1-C2-N4-C5 -174°; C2-N4-C5-O6 89°; N4-C5-O6-C7 68°; C5-O6-C7-O8 -1°; O6-C7-C9-C10 -180°", "relative_energy_kcal_per_mol": 1.89}

**CC#CC=C=CCC(F)(F)F**

{"conformer": "1", "shape": "C5-C6-C7-C8 118°; C6-C7-C8-F9 58°", "relative_energy_kcal_per_mol": 0.00}
{"conformer": "2", "shape": "C5-C6-C7-C8 115°; C6-C7-C8-F9 58°", "relative_energy_kcal_per_mol": 0.00}
{"conformer": "3", "shape": "C5-C6-C7-C8 -115°; C6-C7-C8-F9 -58°", "relative_energy_kcal_per_mol": 0.01}
{"conformer": "4", "shape": "C5-C6-C7-C8 2°; C6-C7-C8-F9 61°", "relative_energy_kcal_per_mol": 1.59}

**Cc1ccc(-c2ccc(C3CC3)o2)cc1**

{"conformer": "1", "shape": "C4-C5-C6-C7 -174°; C8-C9-C10-C11 145°", "relative_energy_kcal_per_mol": 0.00}
{"conformer": "2", "shape": "C4-C5-C6-C7 -6°; C8-C9-C10-C11 22°", "relative_energy_kcal_per_mol": 0.56}
{"conformer": "3", "shape": "C4-C5-C6-C7 -172°; C8-C9-C10-C11 21°", "relative_energy_kcal_per_mol": 0.56}
{"conformer": "4", "shape": "C4-C5-C6-C7 0°; C8-C9-C10-C11 -35°", "relative_energy_kcal_per_mol": 1.41}

**C/N=C(/Cc1cccs1)C(C)(C)C**

{"conformer": "1", "shape": "N2-C3-C4-C5 100°; C3-C4-C5-C6 125°; N2-C3-C10-C11 166°", "relative_energy_kcal_per_mol": 0.00}
{"conformer": "2", "shape": "N2-C3-C4-C5 1°; C3-C4-C5-C6 98°; N2-C3-C10-C11 167°", "relative_energy_kcal_per_mol": 2.45}